Calculated conformers (gas phase, atoms numbered as in the SMILES, hydrogens last, from a machine-learned potential, ±0.004 eV):

O=Cc1ccc(OC[C@@H]2C[C@H]3CSC[C@H]23)c2sncc12

| conformer | shape | relative energy (eV) |
| --- | --- | --- |
| 1 | O1-C2-C3-C4 179°; C5-C6-O7-C8 -6°; C6-O7-C8-C9 -177°; O7-C8-C9-C10 165° | 0.000 |
| 2 | O1-C2-C3-C4 -180°; C5-C6-O7-C8 6°; C6-O7-C8-C9 176°; O7-C8-C9-C10 53° | 0.041 |
| 3 | O1-C2-C3-C4 0°; C5-C6-O7-C8 -4°; C6-O7-C8-C9 -177°; O7-C8-C9-C10 167° | 0.088 |
| 4 | O1-C2-C3-C4 0°; C5-C6-O7-C8 2°; C6-O7-C8-C9 -180°; O7-C8-C9-C10 -69° | 0.112 |
| 5 | O1-C2-C3-C4 0°; C5-C6-O7-C8 6°; C6-O7-C8-C9 175°; O7-C8-C9-C10 54° | 0.130 |

O=Cc1ccc(Oc2cc3c(F)cccc3cn2)cc1

| conformer | shape | relative energy (eV) |
| --- | --- | --- |
| 1 | O1-C2-C3-C4 -179°; C5-C6-O7-C8 39°; C6-O7-C8-C9 -147° | 0.000 |
| 2 | O1-C2-C3-C4 0°; C5-C6-O7-C8 145°; C6-O7-C8-C9 144° | 0.001 |
| 3 | O1-C2-C3-C4 180°; C5-C6-O7-C8 121°; C6-O7-C8-C9 -17° | 0.051 |
| 4 | O1-C2-C3-C4 0°; C5-C6-O7-C8 0°; C6-O7-C8-C9 180° | 0.103 |